Computed geometry (gas phase, Å, at the energy minimum)

18
C6H7NO4
C -1.3010 0.0703 0.9044
H -3.7589 -0.3905 1.6701
C -3.4504 0.6487 1.5959
H -0.4948 0.9628 -0.9403
O -1.1847 -0.6404 1.8729
N 2.0421 0.4481 -2.1249
H -3.1128 0.9909 2.5704
H 0.9892 -1.0436 0.8287
O 2.6972 0.0698 -3.0824
O -2.4001 0.7868 0.6324
O 1.4130 1.4947 -2.0754
H 3.1546 -1.7983 0.1550
C 2.0282 -0.4087 -0.9218
H 3.9235 -1.1738 -1.4241
C 0.8834 -0.3884 -0.0285
C -0.2718 0.2780 -0.1400
C 3.1050 -1.1731 -0.7231
H -4.2616 1.2669 1.2306
SMILES: C=C(/C=C/C(=O)OC)[N+](=O)[O-]

26
C8H15BO2
H -0.4465 -1.6422 -3.0503
H 0.8435 -2.2234 -1.8542
H 0.4350 -1.0502 2.1878
O -3.0883 -0.2215 -0.2990
H -2.6772 -0.3330 0.5613
C 1.2102 1.3478 2.1512
O -2.7086 -0.5338 -2.5913
H -0.0957 1.1028 -1.0307
H 0.5579 2.4876 -0.1636
H -3.5691 -0.1119 -2.6336
C 0.9199 0.6171 0.8386
C 0.0593 1.5250 -0.0404
C -0.8858 -1.3219 -1.0165
H -0.9147 1.7070 0.4152
C -0.4801 -1.5122 0.4003
H 2.0688 -0.1605 -0.8306
C 0.2495 -0.6995 1.1762
C -0.1172 -1.7537 -2.0260
H -0.8453 -2.4250 0.8640
H 1.8380 0.7402 2.8044
B -2.2820 -0.6686 -1.3062
H 0.2855 1.5753 2.6836
C 2.2463 0.3290 0.1264
H 1.7304 2.2862 1.9571
H 2.8798 -0.3208 0.7312
H 2.7860 1.2602 -0.0551
SMILES: C=C(/C=C\C(C)(C)C)B(O)O

25
C9H14O2
C -2.6578 0.3600 -0.4186
H -2.2409 0.1804 2.2584
H -2.4747 0.7898 -1.4037
H 1.6267 -0.8267 1.6467
C -1.6577 -0.5348 1.6761
H 4.2341 1.0746 -1.8378
H 3.1346 0.1326 1.1447
O 2.4815 -0.0706 -2.6716
H -1.3276 -1.7307 -0.9625
C -1.3367 0.0458 0.2948
C 1.8430 -0.4656 -0.4124
C 2.2252 -0.3781 0.8670
H -3.2565 -0.5424 -0.5471
C 2.7007 0.0824 -1.4961
C 0.6452 -1.1948 -0.8676
H -0.1956 1.7062 -0.5158
H -3.2397 1.0742 0.1647
C -0.6378 -1.0081 -0.5346
H -2.2375 -1.4542 1.5878
H 0.8556 -1.9878 -1.5762
O 3.7673 0.7778 -1.0474
C -0.5636 1.3543 0.4485
H 0.2855 1.2604 1.1196
H -1.2286 2.1168 0.8565
H -0.7448 -0.7615 2.2267
SMILES: C=C(/C=C\C(C)(C)C)C(=O)O

28
C10H16O2
H 0.0290 -0.8696 -3.0353
C -1.5300 2.4686 3.6928
C -0.6905 1.7666 0.1935
H -1.3356 3.7830 0.2590
H 0.0131 0.9899 -1.6707
C 0.9822 -1.1476 -2.5841
H -0.8028 1.8510 4.2133
C 0.2109 -0.5385 -0.2545
C -1.0363 1.5170 1.6249
C 0.8017 -1.6023 -1.1414
H 1.4082 -1.9593 -3.1744
H 2.8559 -1.1626 -0.5850
C -0.1299 -2.8185 -1.1060
H -1.1071 -2.5694 -1.5197
C -0.1352 0.6965 -0.6377
C -0.9299 2.9792 -0.3333
H 0.0528 -0.8334 0.7753
O -1.1393 2.6572 2.3297
H -1.5677 3.4625 4.1232
H -2.5042 1.9889 3.7447
H 1.6574 -0.2940 -2.6514
H 2.5932 -2.8220 -1.1403
H -0.7181 3.1674 -1.3768
C 2.1623 -2.0032 -0.5620
O -1.2229 0.4312 2.1173
H -0.2735 -3.1684 -0.0833
H 2.0619 -2.3334 0.4725
H 0.2943 -3.6366 -1.6904
SMILES: C=C(/C=C/C(C)(C)C)C(=O)OC

28
C10H16O2
C 0.5221 -1.2840 -0.6381
H 0.7669 1.0509 4.5123
C 1.2891 1.2001 3.5709
H 1.2325 0.5134 -3.4585
H 0.0694 1.9224 -1.8715
H 0.4396 -2.2342 1.2026
O -1.2195 1.2341 2.8471
H -1.2177 0.1671 -3.2337
C 0.1415 1.1844 -1.0710
H -2.6604 -1.3833 0.3556
C -2.2697 -0.6703 1.0665
C 1.3958 -0.2300 -2.6779
C 0.2377 -0.2172 -1.6770
C -1.0591 -0.5468 -2.4232
H 1.1443 2.2262 3.2435
C 0.0514 -1.4163 0.6060
C -0.5087 0.4198 2.3120
H -1.0170 -1.5478 -2.8543
H 1.2258 -2.0465 -0.9588
H 1.0280 1.4109 -0.4775
H 2.3438 0.9742 3.6755
H -0.7352 1.2976 -0.4375
H 2.3406 -0.0029 -2.1826
H -2.9573 -0.0407 1.6133
H 1.4876 -1.2077 -3.1532
O 0.7989 0.2901 2.5812
H -1.9152 -0.4985 -1.7521
C -0.9551 -0.5648 1.2802
SMILES: C=C(/C=C\C(C)(C)C)C(=O)OC